Proton affinities of CS(=O)(=O)CCCCC(F)(F)F (calculated, isolated molecules, 298.15 K, ±0.02 eV)

ion formed,atom,proton affinity (eV)
CS(=O)(=[OH+])CCCCC(F)(F)F,O,8.431